Bond dissociation enthalpy by substituent (calculated, gas phase, 298.15 K, machine-learned potential, ±0.6 kcal/mol):

substituent     molecule                    product                            bond dissociation enthalpy (kcal/mol)
methylsulfonyl  CS(=O)(=O)CC(O)Cc1ccccc1    CS(=O)(=O)C[CH]Cc1ccccc1 + [OH]    95.9
nitro           O=[N+]([O-])CC(O)Cc1ccccc1  O=[N+]([O-])C[CH]Cc1ccccc1 + [OH]  96.3
mercapto        OC(CS)Cc1ccccc1             [OH] + SC[CH]Cc1ccccc1             96.3
4-chlorophenyl  OC(Cc1ccccc1)Cc1ccc(Cl)cc1  [OH] + Clc1ccc(C[CH]Cc2ccccc2)cc1  96.7
ethyl           CCCC(O)Cc1ccccc1            CCC[CH]Cc1ccccc1 + [OH]            96.9
H               CC(O)Cc1ccccc1              C[CH]Cc1ccccc1 + [OH]              97.3
cyclopropyl     OC(Cc1ccccc1)CC1CC1         [OH] + [CH](Cc1ccccc1)CC1CC1       97.3
formyl          O=CCC(O)Cc1ccccc1           O=CC[CH]Cc1ccccc1 + [OH]           97.5
cyano           N#CCC(O)Cc1ccccc1           N#CC[CH]Cc1ccccc1 + [OH]           97.5
methoxymethyl   COCCC(O)Cc1ccccc1           COCC[CH]Cc1ccccc1 + [OH]           97.7
acetyl          CC(=O)CC(O)Cc1ccccc1        CC(=O)C[CH]Cc1ccccc1 + [OH]        97.8
hydroxy         OCC(O)Cc1ccccc1             OC[CH]Cc1ccccc1 + [OH]             98.5
amino           NCC(O)Cc1ccccc1             NC[CH]Cc1ccccc1 + [OH]             99.3

substituent      molecule                    product                             bond dissociation enthalpy (kcal/mol)
aminomethyl      CC(C)c1ccc(CN)o1            CC(C)c1c[c]c(CN)o1 + [H]            119.3
tert-butyl       CC(C)c1ccc(C(C)(C)C)o1      CC(C)c1c[c]c(C(C)(C)C)o1 + [H]      119.4
phenyl           CC(C)c1ccc(-c2ccccc2)o1     CC(C)c1c[c]c(-c2ccccc2)o1 + [H]     119.4
isopropyl        CC(C)c1ccc(C(C)C)o1         CC(C)c1[c]cc(C(C)C)o1 + [H]         119.4
cyclopropyl      CC(C)c1ccc(C2CC2)o1         CC(C)c1c[c]c(C2CC2)o1 + [H]         119.5
ethyl            CCc1ccc(C(C)C)o1            CCc1[c]cc(C(C)C)o1 + [H]            119.5
methyl           Cc1ccc(C(C)C)o1             Cc1[c]cc(C(C)C)o1 + [H]             119.6
hydroxymethyl    CC(C)c1ccc(CO)o1            CC(C)c1c[c]c(CO)o1 + [H]            119.7
H                CC(C)c1ccco1                CC(C)c1c[c]co1 + [H]                119.7
vinyl            C=Cc1ccc(C(C)C)o1           C=Cc1[c]cc(C(C)C)o1 + [H]           119.7
methylthio       CSc1ccc(C(C)C)o1            CSc1[c]cc(C(C)C)o1 + [H]            119.9
benzyl           CC(C)c1ccc(Cc2ccccc2)o1     CC(C)c1c[c]c(Cc2ccccc2)o1 + [H]     119.9
ethynyl          C#Cc1ccc(C(C)C)o1           C#Cc1[c]cc(C(C)C)o1 + [H]           119.9
amino            CC(C)c1ccc(N)o1             CC(C)c1c[c]c(N)o1 + [H]             120.0
mercapto         CC(C)c1ccc(S)o1             CC(C)c1c[c]c(S)o1 + [H]             120.1
dimethylamino    CC(C)c1ccc(N(C)C)o1         CC(C)c1c[c]c(N(C)C)o1 + [H]         120.1
formyl           CC(C)c1ccc(C=O)o1           CC(C)c1c[c]c(C=O)o1 + [H]           120.1
acetyl           CC(=O)c1ccc(C(C)C)o1        CC(=O)c1[c]cc(C(C)C)o1 + [H]        120.3
methoxycarbonyl  COC(=O)c1ccc(C(C)C)o1       COC(=O)c1[c]cc(C(C)C)o1 + [H]       120.4
carboxy          CC(C)c1ccc(C(=O)O)o1        CC(C)c1c[c]c(C(=O)O)o1 + [H]        120.5
bromo            CC(C)c1ccc(Br)o1            CC(C)c1c[c]c(Br)o1 + [H]            120.6
methoxy          COc1ccc(C(C)C)o1            COc1[c]cc(C(C)C)o1 + [H]            120.6
cyano            CC(C)c1ccc(C#N)o1           CC(C)c1c[c]c(C#N)o1 + [H]           120.7
carbamoyl        CC(C)c1ccc(C(N)=O)o1        CC(C)c1c[c]c(C(N)=O)o1 + [H]        120.8
trifluoromethyl  CC(C)c1ccc(C(F)(F)F)o1      CC(C)c1c[c]c(C(F)(F)F)o1 + [H]      120.9
acetoxy          CC(=O)Oc1ccc(C(C)C)o1       CC(=O)Oc1[c]cc(C(C)C)o1 + [H]       120.9
chloro           CC(C)c1ccc(Cl)o1            CC(C)c1c[c]c(Cl)o1 + [H]            121.0
hydroxy          CC(C)c1ccc(O)o1             CC(C)c1c[c]c(O)o1 + [H]             121.3
methylsulfonyl   CC(C)c1ccc(S(C)(=O)=O)o1    CC(C)c1c[c]c(S(C)(=O)=O)o1 + [H]    121.4
acetamido        CC(=O)Nc1ccc(C(C)C)o1       CC(=O)Nc1[c]cc(C(C)C)o1 + [H]       121.5
nitro            CC(C)c1ccc([N+](=O)[O-])o1  CC(C)c1c[c]c([N+](=O)[O-])o1 + [H]  121.6
fluoro           CC(C)c1ccc(F)o1             CC(C)c1c[c]c(F)o1 + [H]             121.7

substituent     molecule              product                        bond dissociation enthalpy (kcal/mol)
isopropenyl     C=C(C)CC(CO)CCO       C=C(C)[CH]C(CO)CCO + [H]       87.6
4-methylphenyl  Cc1ccc(CC(CO)CCO)cc1  Cc1ccc([CH]C(CO)CCO)cc1 + [H]  89.3
isopropyl       CC(C)CC(CO)CCO        CC(C)[CH]C(CO)CCO + [H]        98.9
fluoro          OCCC(CO)CF            OCCC([CH]F)CO + [H]            99.4
propargyl       C#CCCC(CO)CCO         C#CC[CH]C(CO)CCO + [H]         100.2
H               CC(CO)CCO             [CH2]C(CO)CCO + [H]            101.4